Conformers of N#CCCNC(=O)[C@H](N)c1ccc(Cl)cc1 (computed, isolated molecules, atoms numbered as in the SMILES, hydrogens last, ±0.1 kcal/mol)

{"conformer": "1", "shape": "C2-C3-C4-N5 -59°; C3-C4-N5-C6 -72°; C4-N5-C6-O7 -10°; N5-C6-C8-N9 19°; C6-C8-N9-H23 -163°", "energy_above_the_lowest_kcal_per_mol": 0.00}
{"conformer": "2", "shape": "C2-C3-C4-N5 -50°; C3-C4-N5-C6 -63°; C4-N5-C6-O7 -9°; N5-C6-C8-N9 -9°; C6-C8-N9-H23 -86°; hydrogen bond N5-H···N9 2.11 Å", "energy_above_the_lowest_kcal_per_mol": 1.52}
{"conformer": "3", "shape": "C2-C3-C4-N5 -178°; C3-C4-N5-C6 -73°; C4-N5-C6-O7 -3°; N5-C6-C8-N9 23°; C6-C8-N9-H23 -169°", "energy_above_the_lowest_kcal_per_mol": 1.74}
{"conformer": "4", "shape": "C2-C3-C4-N5 55°; C3-C4-N5-C6 68°; C4-N5-C6-O7 5°; N5-C6-C8-N9 164°; C6-C8-N9-H23 32°", "energy_above_the_lowest_kcal_per_mol": 2.41}